Calculated conformers (isolated molecules, atoms numbered as in the SMILES, hydrogens last, from a machine-learned potential, ±0.4 kJ/mol)

CN(C)CCCF:

conformer	shape	energy above the lowest (kJ/mol)
1	C1-N2-C4-C5 165°; N2-C4-C5-C6 -62°; C4-C5-C6-F7 -64°	0.0
2	C1-N2-C4-C5 70°; N2-C4-C5-C6 177°; C4-C5-C6-F7 -62°	2.7
3	C1-N2-C4-C5 65°; N2-C4-C5-C6 179°; C4-C5-C6-F7 63°	8.3
4	C1-N2-C4-C5 65°; N2-C4-C5-C6 52°; C4-C5-C6-F7 -85°	8.3
5	C1-N2-C4-C5 175°; N2-C4-C5-C6 104°; C4-C5-C6-F7 -179°	12.0

CN(C)CCCN:

conformer	shape	energy above the lowest (kJ/mol)
1	C1-N2-C4-C5 171°; N2-C4-C5-C6 -60°; C4-C5-C6-N7 75°; C5-C6-N7-H20 -65°; hydrogen bond N7-H···N2 2.27 Å	0.0
2	C1-N2-C4-C5 173°; N2-C4-C5-C6 -56°; C4-C5-C6-N7 -178°; C5-C6-N7-H20 -177°	5.0
3	C1-N2-C4-C5 73°; N2-C4-C5-C6 64°; C4-C5-C6-N7 66°; C5-C6-N7-H20 -169°	5.2
4	C1-N2-C4-C5 172°; N2-C4-C5-C6 -57°; C4-C5-C6-N7 -177°; C5-C6-N7-H20 56°	6.5
5	C1-N2-C4-C5 66°; N2-C4-C5-C6 171°; C4-C5-C6-N7 177°; C5-C6-N7-H20 -179°	7.4